# Computed enthalpies of homolysis of Cc1ccc(C2CCC2N)cc1 (isolated molecules, 298.15 K, ±2 kJ/mol)

{"bond": "C-C", "radicals_formed": "[CH3] + NC1CCC1c1cc[c]cc1", "enthalpy_of_homolysis_kj_per_mol": 432}
{"bond": "C-C", "radicals_formed": "Cc1cc[c]cc1 + NC1[CH]CC1", "enthalpy_of_homolysis_kj_per_mol": 442}
{"bond": "C-N", "radicals_formed": "Cc1ccc(C2[CH]CC2)cc1 + [NH2]", "enthalpy_of_homolysis_kj_per_mol": 375}
{"bond": "C-H", "radicals_formed": "[CH2]c1ccc(C2CCC2N)cc1 + [H]", "enthalpy_of_homolysis_kj_per_mol": 377}
{"bond": "C-H", "radicals_formed": "Cc1[c]cc(C2CCC2N)cc1 + [H]", "enthalpy_of_homolysis_kj_per_mol": 470}
{"bond": "C-H", "radicals_formed": "Cc1c[c]c(C2CCC2N)cc1 + [H]", "enthalpy_of_homolysis_kj_per_mol": 470}
{"bond": "C-H", "radicals_formed": "Cc1ccc([C]2CCC2N)cc1 + [H]", "enthalpy_of_homolysis_kj_per_mol": 367}
{"bond": "C-H", "radicals_formed": "Cc1ccc(C2[CH]CC2N)cc1 + [H]", "enthalpy_of_homolysis_kj_per_mol": 421}
{"bond": "C-H", "radicals_formed": "Cc1ccc(C2C[CH]C2N)cc1 + [H]", "enthalpy_of_homolysis_kj_per_mol": 423}
{"bond": "C-H", "radicals_formed": "Cc1ccc(C2CC[C]2N)cc1 + [H]", "enthalpy_of_homolysis_kj_per_mol": 389}
{"bond": "N-H", "radicals_formed": "Cc1ccc(C2CCC2[NH])cc1 + [H]", "enthalpy_of_homolysis_kj_per_mol": 417}